## Isomers (calculated, isolated molecules, 298.15 K, ±1 kJ/mol)

### C5H9NO3

{"isomer": "CO[C@H](O)[C@@H](O)CC#N", "relative_enthalpy_kj_per_mol": 0.0}
{"isomer": "CO[C@H](O)[C@H](O)CC#N", "relative_enthalpy_kj_per_mol": 0.9}

### C11H12O2

{"isomer": "C/C(=C\\Cc1ccccc1)C(=O)O", "relative_enthalpy_kj_per_mol": 0.0}
{"isomer": "C/C(=C/Cc1ccccc1)C(=O)O", "relative_enthalpy_kj_per_mol": 5.1}

### C9H13F3O4S

{"isomer": "CC(C)([C@H](C=O)C(F)(F)F)[C@@]1(O)CO[C@@H](O)S1", "relative_enthalpy_kj_per_mol": 0.0}
{"isomer": "CC(C)([C@H](C=O)C(F)(F)F)[C@]1(O)CO[C@H](O)S1", "relative_enthalpy_kj_per_mol": 6.7}
{"isomer": "CC(C)([C@H](C=O)C(F)(F)F)[C@@]1(O)CO[C@H](O)S1", "relative_enthalpy_kj_per_mol": 7.4}
{"isomer": "CC(C)([C@H](C=O)C(F)(F)F)[C@]1(O)CO[C@@H](O)S1", "relative_enthalpy_kj_per_mol": 12.4}